Molecules in contact (calculated, isolated molecules, best geometry found, against the relaxed molecules far apart, ±0.4 kJ/mol)

| pair | interaction energy (kJ/mol) |
| --- | --- |
| O/N=C/S with thiophene (c1ccsc1) | -18.1 |

16
O/N=C/S and c1ccsc1, interaction energy -18.1 kJ/mol
O 0.182 -1.478 0.320
N 1.539 -1.141 0.415
C 2.252 -2.196 0.431
S 3.992 -2.126 0.543
H -0.246 -0.613 0.317
H 1.818 -3.190 0.378
H 4.045 -0.789 0.567
C -1.457 1.362 0.664
C -2.438 0.916 -0.266
C -2.008 1.016 -1.559
S -0.422 1.645 -1.652
C -0.310 1.784 0.048
H -1.593 1.370 1.734
H -3.408 0.536 0.012
H -2.538 0.748 -2.457
H 0.592 2.156 0.503